Bond dissociation enthalpy by substituent (calculated, isolated molecules, 298.15 K, ±0.03 eV)

| substituent | molecule | product | bond dissociation enthalpy (eV) |
| --- | --- | --- | --- |
| ethyl | CCc1cccc(NC(=O)CCl)c1 | CCc1cccc(NC(=O)[CH]Cl)c1 + [H] | 4.031 |
| cyano | N#Cc1cccc(NC(=O)CCl)c1 | N#Cc1cccc(NC(=O)[CH]Cl)c1 + [H] | 4.024 |
| fluoro | O=C(CCl)Nc1cccc(F)c1 | O=C([CH]Cl)Nc1cccc(F)c1 + [H] | 4.030 |
| vinyl | C=Cc1cccc(NC(=O)CCl)c1 | C=Cc1cccc(NC(=O)[CH]Cl)c1 + [H] | 4.030 |
| carboxy | O=C(CCl)Nc1cccc(C(=O)O)c1 | O=C([CH]Cl)Nc1cccc(C(=O)O)c1 + [H] | 4.025 |
| formyl | O=Cc1cccc(NC(=O)CCl)c1 | O=Cc1cccc(NC(=O)[CH]Cl)c1 + [H] | 4.024 |
| dimethylamino | CN(C)c1cccc(NC(=O)CCl)c1 | CN(C)c1cccc(NC(=O)[CH]Cl)c1 + [H] | 4.028 |
| methylsulfonyl | CS(=O)(=O)c1cccc(NC(=O)CCl)c1 | CS(=O)(=O)c1cccc(NC(=O)[CH]Cl)c1 + [H] | 4.023 |
| cyclopropyl | O=C(CCl)Nc1cccc(C2CC2)c1 | O=C([CH]Cl)Nc1cccc(C2CC2)c1 + [H] | 4.028 |
| mercapto | O=C(CCl)Nc1cccc(S)c1 | O=C([CH]Cl)Nc1cccc(S)c1 + [H] | 4.028 |
| methyl | Cc1cccc(NC(=O)CCl)c1 | Cc1cccc(NC(=O)[CH]Cl)c1 + [H] | 4.031 |
| acetyl | CC(=O)c1cccc(NC(=O)CCl)c1 | CC(=O)c1cccc(NC(=O)[CH]Cl)c1 + [H] | 4.023 |
| chloro | O=C(CCl)Nc1cccc(Cl)c1 | O=C([CH]Cl)Nc1cccc(Cl)c1 + [H] | 4.028 |
| amino | Nc1cccc(NC(=O)CCl)c1 | Nc1cccc(NC(=O)[CH]Cl)c1 + [H] | 4.030 |
| acetoxy | CC(=O)Oc1cccc(NC(=O)CCl)c1 | CC(=O)Oc1cccc(NC(=O)[CH]Cl)c1 + [H] | 4.037 |
| acetamido | CC(=O)Nc1cccc(NC(=O)CCl)c1 | CC(=O)Nc1cccc(NC(=O)[CH]Cl)c1 + [H] | 4.025 |
| bromo | O=C(CCl)Nc1cccc(Br)c1 | O=C([CH]Cl)Nc1cccc(Br)c1 + [H] | 4.028 |
| methoxy | COc1cccc(NC(=O)CCl)c1 | COc1cccc(NC(=O)[CH]Cl)c1 + [H] | 4.028 |
| trifluoromethyl | O=C(CCl)Nc1cccc(C(F)(F)F)c1 | O=C([CH]Cl)Nc1cccc(C(F)(F)F)c1 + [H] | 4.027 |
| nitro | O=C(CCl)Nc1cccc([N+](=O)[O-])c1 | O=C([CH]Cl)Nc1cccc([N+](=O)[O-])c1 + [H] | 4.023 |

| substituent | molecule | product | bond dissociation enthalpy (eV) |
| --- | --- | --- | --- |
| 4-chlorophenyl | Fc1ccc(CBc2ccc(Cl)cc2)cc1 | Fc1ccc([CH]Bc2ccc(Cl)cc2)cc1 + [H] | 3.489 |
| acetyl | CC(=O)BCc1ccc(F)cc1 | CC(=O)B[CH]c1ccc(F)cc1 + [H] | 3.506 |
| H | BCc1ccc(F)cc1 | B[CH]c1ccc(F)cc1 + [H] | 3.482 |
| ethynyl | C#CBCc1ccc(F)cc1 | C#CB[CH]c1ccc(F)cc1 + [H] | 3.463 |
| mercapto | Fc1ccc(CBS)cc1 | Fc1ccc([CH]BS)cc1 + [H] | 3.524 |
| methylsulfinyl | CS(=O)BCc1ccc(F)cc1 | CS(=O)B[CH]c1ccc(F)cc1 + [H] | 3.550 |
| 2-thienyl | Fc1ccc(CBc2cccs2)cc1 | Fc1ccc([CH]Bc2cccs2)cc1 + [H] | 3.683 |
| cyclopropyl | Fc1ccc(CBC2CC2)cc1 | Fc1ccc([CH]BC2CC2)cc1 + [H] | 3.514 |